## Reaction energies, computed (gas phase, 298.15 K, ±0.7 kcal/mol)

{"reaction": "COc1nccc(CO)n1 -> COc1nccc(C=O)n1 + [H][H] (hydrogen)", "type": "loss of hydrogen from the alcohol", "reaction_enthalpy_kcal_per_mol": 19.8, "gibbs_energy_of_reaction_kcal_per_mol": 11.2}
{"reaction": "COc1nccc(N(C)C)n1 + ClCl (chlorine) -> CN(C)c1ccnc(OCCl)n1 + Cl (hydrogen chloride)", "type": "chlorination of a saturated carbon", "reaction_enthalpy_kcal_per_mol": -29.7, "gibbs_energy_of_reaction_kcal_per_mol": -29.0}
{"reaction": "COc1nccc(N(C)C)n1 + O[N+](=O)[O-] (nitric acid) -> COc1ncc([N+](=O)[O-])c(N(C)C)n1 + O (water)", "type": "nitration of the aromatic ring with nitric acid", "reaction_enthalpy_kcal_per_mol": -24.0, "gibbs_energy_of_reaction_kcal_per_mol": -21.6}
{"reaction": "COc1nccc(N)n1 + O[N+](=O)[O-] (nitric acid) -> COc1ncc([N+](=O)[O-])c(N)n1 + O (water)", "type": "nitration of the aromatic ring with nitric acid", "reaction_enthalpy_kcal_per_mol": -31.2, "gibbs_energy_of_reaction_kcal_per_mol": -29.7}
{"reaction": "COc1nccc(N)n1 + O[N+](=O)[O-] (nitric acid) -> COc1nc(N)cc([N+](=O)[O-])n1 + O (water)", "type": "nitration of the aromatic ring with nitric acid", "reaction_enthalpy_kcal_per_mol": -28.4, "gibbs_energy_of_reaction_kcal_per_mol": -27.3}
{"reaction": "COc1nccc(OC(C)=O)n1 + ClCl (chlorine) -> COc1ncc(Cl)c(OC(C)=O)n1 + Cl (hydrogen chloride)", "type": "chlorination of the aromatic ring", "reaction_enthalpy_kcal_per_mol": -26.1, "gibbs_energy_of_reaction_kcal_per_mol": -25.5}
{"reaction": "COc1nccc(OC(C)=O)n1 + O[N+](=O)[O-] (nitric acid) -> COc1nc(OC(C)=O)cc([N+](=O)[O-])n1 + O (water)", "type": "nitration of the aromatic ring with nitric acid", "reaction_enthalpy_kcal_per_mol": -26.5, "gibbs_energy_of_reaction_kcal_per_mol": -25.1}
{"reaction": "COc1nccc(S)n1 + ClCl (chlorine) -> COc1nc(S)cc(Cl)n1 + Cl (hydrogen chloride)", "type": "chlorination of the aromatic ring", "reaction_enthalpy_kcal_per_mol": -30.6, "gibbs_energy_of_reaction_kcal_per_mol": -30.1}
{"reaction": "COc1nccc(S)n1 + O[N+](=O)[O-] (nitric acid) -> COc1nc(S)cc([N+](=O)[O-])n1 + O (water)", "type": "nitration of the aromatic ring with nitric acid", "reaction_enthalpy_kcal_per_mol": -26.9, "gibbs_energy_of_reaction_kcal_per_mol": -25.5}
{"reaction": "CS(=O)(=O)c1ccnc(C(F)(F)F)n1 + ClCl (chlorine) -> O=S(=O)(CCl)c1ccnc(C(F)(F)F)n1 + Cl (hydrogen chloride)", "type": "chlorination of a saturated carbon", "reaction_enthalpy_kcal_per_mol": -22.5, "gibbs_energy_of_reaction_kcal_per_mol": -21.7}
{"reaction": "CS(=O)(=O)c1ccnc(C(F)(F)F)n1 + O[N+](=O)[O-] (nitric acid) -> CS(=O)(=O)c1cc([N+](=O)[O-])nc(C(F)(F)F)n1 + O (water)", "type": "nitration of the aromatic ring with nitric acid", "reaction_enthalpy_kcal_per_mol": -22.3, "gibbs_energy_of_reaction_kcal_per_mol": -21.0}